One bond to hydrogen stretched or pressed: calculated positions (Å) and forces (eV/Å, ±0.009); atoms in the order of the SMILES, hydrogens last

molecule,bond,relaxed length (Å),length (Å),"force on H, away from its neighbour (eV/Å)",energy above the relaxed shape (eV)
COC(=O)CC(=O)O[C@H](C)CCCO,C9–H20,1.089,1.306,-3.952,0.528

COC(=O)CC(=O)O[C@H](C)CCCO

atom x y z Fx Fy Fz
C1 2.376 -0.511 3.374 0.010 0.019 -0.042
O2 2.143 -1.444 2.306 0.014 0.013 0.026
C3 0.974 -1.294 1.685 -0.021 0.011 0.009
O4 0.165 -0.445 1.971 0.014 -0.016 -0.008
C5 0.779 -2.343 0.619 -0.022 0.000 -0.015
C6 -0.184 -1.863 -0.441 -0.080 -0.098 0.037
O7 -1.265 -2.347 -0.647 0.048 -0.066 0.092
O8 0.354 -0.837 -1.105 -0.217 0.060 -0.191
C9 -0.456 -0.152 -2.099 -2.717 -1.853 -0.560
C10 0.387 -0.051 -3.349 -0.167 -0.115 -0.042
C11 -0.824 1.200 -1.517 -0.145 -0.135 -0.044
C12 -1.825 1.121 -0.370 -0.015 0.035 0.019
C13 -1.730 2.313 0.566 -0.013 0.020 0.008
O14 -0.469 2.379 1.212 -0.002 0.013 -0.009
H15 3.350 -0.766 3.772 0.008 -0.008 -0.001
H16 2.370 0.505 2.989 -0.002 -0.015 0.005
H17 1.607 -0.615 4.133 -0.018 -0.001 0.018
H18 1.741 -2.589 0.176 0.014 0.003 -0.006
H19 0.366 -3.235 1.086 0.001 0.000 0.007
H20 -1.520 -0.881 -2.307 3.215 2.210 0.629
H21 1.290 0.527 -3.152 0.013 0.012 0.037
H22 -0.178 0.448 -4.135 0.015 -0.015 0.027
H23 0.674 -1.039 -3.704 0.006 0.014 0.004
H24 0.096 1.673 -1.166 0.021 -0.027 0.001
H25 -1.222 1.825 -2.321 0.003 -0.014 0.008
H26 -2.844 1.044 -0.760 0.019 -0.003 -0.012
H27 -1.652 0.221 0.222 0.007 -0.010 -0.003
H28 -1.834 3.248 0.015 0.006 -0.010 0.004
H29 -2.537 2.271 1.303 0.002 -0.006 -0.005
H30 -0.305 1.519 1.612 0.006 -0.014 0.008